Conformers, calculated (gas phase, atoms numbered as in the SMILES, hydrogens last, machine-learned potential, ±0.1 kcal/mol)

**CO[C@@]12CCC[C@@H](F)[C@H]1CN(P(C)C)CCC[C@@]2(O)[N+](=O)[O-]**

conformer: shape | ΔE (kcal/mol)
- 1: C1-O2-C3-C4 43°; C10-N11-P12-C13 49°; C17-C18-O19-H48 -60°; C17-C18-N20-O21 46°; O2 on C3 axial; C18 on C3 equatorial; F8 on C7 axial; C10 on C9 equatorial | 0.00
- 2: C1-O2-C3-C4 -41°; C10-N11-P12-C13 58°; C17-C18-O19-H48 107°; C17-C18-N20-O21 60°; hydrogen bond O19-H···O22 1.83 Å | 0.29
- 3: C1-O2-C3-C4 -45°; C10-N11-P12-C13 -95°; C17-C18-O19-H48 112°; C17-C18-N20-O21 58°; hydrogen bond O19-H···O22 1.83 Å | 1.75
- 4: C1-O2-C3-C4 -44°; C10-N11-P12-C13 68°; C17-C18-O19-H48 110°; C17-C18-N20-O21 59°; hydrogen bond O19-H···O22 1.83 Å | 4.48

**NCS(=O)(=O)NCS**

- 1: H9-N1-C2-S3 63°; N1-C2-S3-O4 52°; C2-S3-N6-C7 115°; S3-N6-C7-S8 80°; N6-C7-S8-H16 -70° | 0.00
- 2: H9-N1-C2-S3 -180°; N1-C2-S3-O4 -177°; C2-S3-N6-C7 -76°; S3-N6-C7-S8 102°; N6-C7-S8-H16 -70° | 0.98
- 3: H9-N1-C2-S3 -58°; N1-C2-S3-O4 61°; C2-S3-N6-C7 -101°; S3-N6-C7-S8 -179°; N6-C7-S8-H16 -64° | 1.96
- 4: H9-N1-C2-S3 61°; N1-C2-S3-O4 -178°; C2-S3-N6-C7 -98°; S3-N6-C7-S8 171°; N6-C7-S8-H16 83° | 2.26
- 5: H9-N1-C2-S3 59°; N1-C2-S3-O4 -64°; C2-S3-N6-C7 72°; S3-N6-C7-S8 155°; N6-C7-S8-H16 -65° | 2.42

**N#CCSc1c(N)ccc(/C=N/O)c1[N+](=O)[O-]**

- 1: C2-C3-S4-C5 -65°; C3-S4-C5-C6 96°; C5-C6-N7-H20 -18°; C9-C10-C11-N12 1°; C11-N12-O13-H25 -180° | 0.00
- 2: C2-C3-S4-C5 -64°; C3-S4-C5-C6 97°; C5-C6-N7-H20 -19°; C9-C10-C11-N12 -170°; C11-N12-O13-H25 180° | 1.21
- 3: C2-C3-S4-C5 -171°; C3-S4-C5-C6 87°; C5-C6-N7-H20 161°; C9-C10-C11-N12 -1°; C11-N12-O13-H25 180° | 1.92

**N#CCSc1c(N)ccc(/C=N\O)c1[N+](=O)[O-]**

- 1: C2-C3-S4-C5 -64°; C3-S4-C5-C6 97°; C5-C6-N7-H20 -157°; C9-C10-C11-N12 16°; C11-N12-O13-H25 178° | 0.00
- 2: C2-C3-S4-C5 64°; C3-S4-C5-C6 -96°; C5-C6-N7-H20 157°; C9-C10-C11-N12 19°; C11-N12-O13-H25 178° | 0.01